**Isomers (calculated, gas phase, 298.15 K)**

C8H10N2O3 (±2 kJ/mol):

isomer	ΔH relative to the lowest isomer listed (kJ/mol)
C=C[C@H](NC(C)=O)OC(=O)CC#N	17
C=C[C@H](OC(=O)CCC#N)C(N)=O	0

C7H13N (±0.8 kJ/mol):

isomer	ΔH relative to the lowest isomer listed (kJ/mol)
C=C[C@H]1N[C@H]1C(C)C	5
C=C[C@H]1N[C@@H]1C(C)C	0

C7H9ClO (±0.8 kJ/mol):

isomer	ΔH relative to the lowest isomer listed (kJ/mol)
C=CCC(=O)/C=C\CCl	4
C=CCC(=O)/C=C/CCl	0